# Heats of reaction (calculated, gas phase, 298.15 K, ±3 kJ/mol)

reaction: type, reaction enthalpy (kJ/mol)
- CCC(O)(C[SiH3])OC → CCC(=C[SiH3])OC + O: loss of water, 53.0
- CCC(O)(C[SiH3])OC + ClCl → COC(O)(C[SiH3])CCCl + Cl: chlorination of a saturated carbon, -116.4
- CCC(O)(C[SiH3])OC + C → CCC + COC(O)C[SiH3]: exchange of groups with methane, 27.8
- CCC(O)(C[SiH3])OC + C → CCC(O)OC + CC[SiH3]: exchange of groups with methane, 31.3
- CCC(O)(Cc1ccc(Cl)cc1)OC + O[N+](=O)[O-] → CCC(O)(Cc1ccc(Cl)c([N+](=O)[O-])c1)OC + O: nitration of the aromatic ring with nitric acid, -98.3
- CCC(O)(Cc1ccc(Cl)cc1)OC + ClCl → CCC(O)(OC)C(Cl)c1ccc(Cl)cc1 + Cl: chlorination of a saturated carbon, -114.3
- CCC(O)(Cc1ccc(Cl)cc1)OC + ClCl → CCC(O)(Cc1ccc(Cl)c(Cl)c1)OC + Cl: chlorination of the aromatic ring, -114.4
- CCC(O)(Cc1ccc(Cl)cc1)OC + ClCl → CCC(O)(Cc1ccc(Cl)cc1Cl)OC + Cl: chlorination of the aromatic ring, -117.6
- CCCC(O)(Br)OC + C → CCC + COC(C)(O)Br: exchange of groups with methane, 12.4
- CCCC(O)(Br)OC → CCC=C(Br)OC + O: loss of water, 88.0
- CCCC(O)(Br)OC + Cl → CCCC(O)(Cl)OC + Br: exchange of bromine for chlorine, 5.1
- CCCC(O)(Br)OC + ClCl → COC(O)(Br)CCCCl + Cl: chlorination of a saturated carbon, -122.1
- CCCC(O)(CN)OC + ClCl → COC(O)(CN)CC(C)Cl + Cl: chlorination of a saturated carbon, -132.2
- CCCC(O)(CN)OC + ClCl → COC(O)(CN)CCCCl + Cl: chlorination of a saturated carbon, -120.2
- CCCC(O)(CN)OC → CCCC(=CN)OC + O: loss of water, 68.1
- CCCC(O)(CN)OC + C → CCCC(C)(O)OC + CN: exchange of groups with methane, 30.9